Conformers (computed, gas phase, atoms numbered as in the SMILES, hydrogens last, ±0.4 kJ/mol)

**C=C[C@H]1CO[C@H](OC)C1**

conformer: shape | relative energy (kJ/mol)
1: C1-C2-C3-C4 122°; O5-C6-O7-C8 65° | 0.0
2: C1-C2-C3-C4 125°; O5-C6-O7-C8 66° | 3.2
3: C1-C2-C3-C4 -124°; O5-C6-O7-C8 64° | 4.5
4: C1-C2-C3-C4 8°; O5-C6-O7-C8 64° | 5.8
5: C1-C2-C3-C4 -12°; O5-C6-O7-C8 65° | 7.5

**C=C[C@H]1CO[C@@H](OC)C1**

1: C1-C2-C3-C4 119°; O5-C6-O7-C8 -65° | 0.0
2: C1-C2-C3-C4 118°; O5-C6-O7-C8 -63° | 0.5
3: C1-C2-C3-C4 -124°; O5-C6-O7-C8 -65° | 5.2
4: C1-C2-C3-C4 8°; O5-C6-O7-C8 -65° | 6.2
5: C1-C2-C3-C4 -97°; O5-C6-O7-C8 -63° | 8.7

**N#Cc1ccc([C@H](O)/C=C/CCl)cc1**

1: C5-C6-C7-O8 -172°; C6-C7-O8-H18 -175°; C6-C7-C9-C10 -121°; C9-C10-C11-Cl12 118° | 0.0
2: C5-C6-C7-O8 3°; C6-C7-O8-H18 -176°; C6-C7-C9-C10 -118°; C9-C10-C11-Cl12 -115° | 0.2
3: C5-C6-C7-O8 -129°; C6-C7-O8-H18 58°; C6-C7-C9-C10 123°; C9-C10-C11-Cl12 -117° | 3.1
4: C5-C6-C7-O8 13°; C6-C7-O8-H18 -170°; C6-C7-C9-C10 -122°; C9-C10-C11-Cl12 1° | 3.3
5: C5-C6-C7-O8 32°; C6-C7-O8-H18 58°; C6-C7-C9-C10 -113°; C9-C10-C11-Cl12 -117° | 3.7

**N#Cc1ccc([C@H](O)/C=C\CCl)cc1**

1: C5-C6-C7-O8 -172°; C6-C7-O8-H18 -172°; C6-C7-C9-C10 -118°; C9-C10-C11-Cl12 100° | 0.0
2: C5-C6-C7-O8 -177°; C6-C7-O8-H18 177°; C6-C7-C9-C10 -141°; C9-C10-C11-Cl12 -75° | 0.9
3: C5-C6-C7-O8 2°; C6-C7-O8-H18 -177°; C6-C7-C9-C10 -124°; C9-C10-C11-Cl12 -107° | 2.0
4: C5-C6-C7-O8 -151°; C6-C7-O8-H18 57°; C6-C7-C9-C10 -112°; C9-C10-C11-Cl12 95° | 2.3
5: C5-C6-C7-O8 17°; C6-C7-O8-H18 -173°; C6-C7-C9-C10 105°; C9-C10-C11-Cl12 90° | 5.4

**NS(=O)(=O)[C@H]1CC[C@](F)(S)O[C@H]2CNCC[C@H]12**

1: H18-N1-S2-O3 -133°; N1-S2-C5-C6 -63°; C7-C8-S10-H25 178°; O11 on C12 equatorial; C5 on C17 equatorial | 0.0
2: H18-N1-S2-O3 -125°; N1-S2-C5-C6 58°; C7-C8-S10-H25 177°; O11 on C12 equatorial; C5 on C17 equatorial | 1.6
3: H18-N1-S2-O3 -7°; N1-S2-C5-C6 -63°; C7-C8-S10-H25 39°; O11 on C12 equatorial; C5 on C17 equatorial | 3.8
4: H18-N1-S2-O3 -125°; N1-S2-C5-C6 57°; C7-C8-S10-H25 37°; O11 on C12 equatorial; C5 on C17 equatorial | 5.9
5: H18-N1-S2-O3 133°; N1-S2-C5-C6 -75°; C7-C8-S10-H25 -179°; O11 on C12 equatorial; C5 on C17 equatorial | 8.8